Reaction energies, calculated (gas phase, 298.15 K, from a machine-learned potential, ±2 kJ/mol):

reaction	type	ΔH (kJ/mol)
O=[N+]([O-])CC=NO + chlorine, ClCl -> O=[N+]([O-])C(Cl)C=NO + hydrogen chloride, Cl	chlorination of a saturated carbon	-96.9
O=[N+]([O-])CC=NO + hydrogen, [H][H] -> O=[N+]([O-])CCNO	hydrogenation of the C=N bond	-74.9
OCC(=NO)C(F)(F)F + hydrogen, [H][H] -> OCC(NO)C(F)(F)F	hydrogenation of the C=N bond	-78.7
OCC(=NO)C(F)(F)F + methane, C -> CC(F)(F)F + OCC=NO	exchange of groups with methane	-17.9
OCC(O)=NO + chlorine, ClCl -> ON=C(O)C(O)Cl + hydrogen chloride, Cl	chlorination of a saturated carbon	-127.6
OCC(O)=NO -> O=CC(O)=NO + hydrogen, [H][H]	loss of hydrogen from the alcohol	81.4